Conformers, calculated (isolated molecules, atoms numbered as in the SMILES, hydrogens last, ±0.4 kJ/mol):

CS(=O)(=O)[C@@H](C=O)/C=C\c1ccc(F)cc1:

| conformer | shape | energy above the lowest (kJ/mol) |
| --- | --- | --- |
| 1 | C1-S2-C5-C6 -73°; S2-C5-C6-O7 94°; S2-C5-C8-C9 108°; C8-C9-C10-C11 -44° | 0.00 |
| 2 | C1-S2-C5-C6 66°; S2-C5-C6-O7 -93°; S2-C5-C8-C9 113°; C8-C9-C10-C11 -47° | 1.20 |
| 3 | C1-S2-C5-C6 169°; S2-C5-C6-O7 139°; S2-C5-C8-C9 112°; C8-C9-C10-C11 -131° | 7.69 |

CS(=O)(=O)[C@@H](C=O)/C=C/c1ccc([N+](=O)[O-])cc1:

| conformer | shape | energy above the lowest (kJ/mol) |
| --- | --- | --- |
| 1 | C1-S2-C5-C6 -72°; S2-C5-C6-O7 103°; S2-C5-C8-C9 76°; C8-C9-C10-C11 168°; C12-C13-N14-O15 -179° | 0.00 |
| 2 | C1-S2-C5-C6 65°; S2-C5-C6-O7 -96°; S2-C5-C8-C9 116°; C8-C9-C10-C11 -161°; C12-C13-N14-O15 0° | 4.57 |
| 3 | C1-S2-C5-C6 67°; S2-C5-C6-O7 -89°; S2-C5-C8-C9 -69°; C8-C9-C10-C11 161°; C12-C13-N14-O15 -1° | 6.79 |
| 4 | C1-S2-C5-C6 175°; S2-C5-C6-O7 130°; S2-C5-C8-C9 111°; C8-C9-C10-C11 9°; C12-C13-N14-O15 -180° | 6.83 |

CS(=O)(=O)/C=C\[C@@H](C#N)C=O:

| conformer | shape | energy above the lowest (kJ/mol) |
| --- | --- | --- |
| 1 | C1-S2-C5-C6 108°; C5-C6-C7-C8 162°; C6-C7-C10-O11 15° | 0.00 |
| 2 | C1-S2-C5-C6 -97°; C5-C6-C7-C8 70°; C6-C7-C10-O11 12° | 3.91 |
| 3 | C1-S2-C5-C6 99°; C5-C6-C7-C8 -58°; C6-C7-C10-O11 46° | 10.05 |

CS(=O)(=O)/C=C/[C@@H](C=O)[C@H]1CO1:

| conformer | shape | energy above the lowest (kJ/mol) |
| --- | --- | --- |
| 1 | C1-S2-C5-C6 107°; C5-C6-C7-C8 119°; C6-C7-C8-O9 -4°; C6-C7-C10-C11 98° | 0.00 |
| 2 | C1-S2-C5-C6 -116°; C5-C6-C7-C8 -30°; C6-C7-C8-O9 -1°; C6-C7-C10-C11 91° | 2.08 |
| 3 | C1-S2-C5-C6 -114°; C5-C6-C7-C8 128°; C6-C7-C8-O9 124°; C6-C7-C10-C11 -16° | 3.23 |

CS(=O)(=O)/C=C\[C@@H](C=O)[C@@H]1CO1:

| conformer | shape | energy above the lowest (kJ/mol) |
| --- | --- | --- |
| 1 | C1-S2-C5-C6 84°; C5-C6-C7-C8 123°; C6-C7-C8-O9 117°; C6-C7-C10-C11 144° | 0.00 |
| 2 | C1-S2-C5-C6 -105°; C5-C6-C7-C8 57°; C6-C7-C8-O9 28°; C6-C7-C10-C11 146° | 1.40 |
| 3 | C1-S2-C5-C6 -106°; C5-C6-C7-C8 153°; C6-C7-C8-O9 20°; C6-C7-C10-C11 -77° | 2.21 |
| 4 | C1-S2-C5-C6 104°; C5-C6-C7-C8 -48°; C6-C7-C8-O9 -36°; C6-C7-C10-C11 148° | 2.42 |
| 5 | C1-S2-C5-C6 -82°; C5-C6-C7-C8 103°; C6-C7-C8-O9 -94°; C6-C7-C10-C11 27° | 3.95 |

CS(=O)(=O)/C=C\[C@@H](C=O)[C@H]1CO1:

| conformer | shape | energy above the lowest (kJ/mol) |
| --- | --- | --- |
| 1 | C1-S2-C5-C6 -112°; C5-C6-C7-C8 141°; C6-C7-C8-O9 -3°; C6-C7-C10-C11 102° | 0.00 |
| 2 | C1-S2-C5-C6 103°; C5-C6-C7-C8 -48°; C6-C7-C8-O9 -37°; C6-C7-C10-C11 89° | 0.44 |
| 3 | C1-S2-C5-C6 -105°; C5-C6-C7-C8 55°; C6-C7-C8-O9 30°; C6-C7-C10-C11 -40° | 3.09 |